**Calculated deprotonation enthalpies of CC(CF)CS(C)(=O)=O (isolated molecules, 298.15 K, ±2 kJ/mol)**

| ion formed | atom | deprotonation enthalpy (kJ/mol) |
| --- | --- | --- |
| CC([CH-]S(C)(=O)=O)CF | C | 1509.8 |
| [CH2-]S(=O)(=O)CC(C)CF | C | 1515.7 |